Distorted molecules, calculated positions (Å), displacements from the relaxed shape (Å), forces (eV/Å, ±0.009) and work on the way back, half of force times distance (eV). Atoms in the order of the SMILES, hydrogens last

# C#CC[C@@H](C=C)OC(=O)CCC=C

atom,x (Å),y (Å),z (Å),dx (Å),dy (Å),dz (Å),Fx (eV/Å),Fy (eV/Å),Fz (eV/Å),work (eV)
C1,1.878,0.863,2.382,-0.008,-0.013,0.025,0.091,-1.404,-7.644,0.087
C2,1.910,0.647,1.141,0.043,0.033,-0.040,-0.588,0.812,5.175,0.103
C3,1.834,0.240,-0.250,-0.007,-0.042,-0.008,-0.856,2.132,0.203,0.043
C4,1.211,-1.069,-0.469,0.018,0.006,0.061,-1.725,-1.793,-3.147,0.117
C5,1.816,-2.213,0.233,-0.017,-0.012,0.023,1.700,-1.838,-3.829,0.047
C6,2.515,-3.223,-0.421,0.068,-0.016,-0.013,-2.588,3.595,2.115,0.130
O7,-0.214,-1.050,-0.106,-0.026,-0.019,0.005,0.120,0.907,-0.066,0.010
C8,-1.088,-0.405,-0.963,-0.046,0.051,0.013,3.746,-1.372,-1.927,0.134
O9,-0.748,-0.057,-2.093,-0.025,-0.013,-0.029,-0.675,-0.026,1.775,0.017
C10,-2.389,-0.352,-0.384,0.042,0.001,0.021,-3.838,-0.350,-0.693,0.088
C11,-2.870,1.121,-0.377,-0.055,-0.006,-0.105,1.556,-1.542,6.747,0.392
C12,-1.896,1.853,0.680,-0.029,-0.003,0.051,-1.562,1.583,-7.217,0.164
C13,-1.186,2.862,0.160,-0.139,0.040,-0.062,2.102,-1.597,12.328,0.560
H14,1.928,1.074,3.356,0.022,-0.036,-0.036,0.141,0.682,3.025,0.065
H15,2.828,0.279,-0.609,-0.033,0.020,0.020,1.029,-0.270,-0.794,0.028
H16,1.230,0.958,-0.854,-0.064,-0.091,-0.064,0.538,-0.192,0.549,0.026
H17,1.200,-1.242,-1.604,-0.023,0.009,-0.001,0.245,0.129,1.526,0.003
H18,1.786,-2.115,1.243,-0.012,0.032,-0.047,0.003,-0.241,2.934,0.073
H19,2.552,-3.225,-1.469,0.071,0.040,0.020,0.192,-0.277,-1.110,0.010
H20,2.947,-3.926,0.203,0.018,0.072,0.055,0.966,-1.481,0.570,0.029
H21,-3.116,-0.866,-1.122,-0.003,-0.011,-0.033,1.216,0.298,1.195,0.023
H22,-2.425,-0.873,0.612,0.041,-0.018,0.052,-0.045,0.811,-1.049,0.035
H23,-3.836,1.149,0.114,-0.004,-0.033,-0.006,-0.464,0.040,-0.500,-0.002
H24,-2.817,1.618,-1.247,-0.006,0.034,0.013,0.054,1.363,-3.190,-0.002
H25,-1.827,1.528,1.610,0.000,0.001,-0.053,0.119,-1.256,4.049,0.108
H26,-0.989,3.068,-0.713,0.063,-0.091,0.095,0.965,2.134,-8.947,0.492
H27,-0.315,3.304,0.938,0.036,0.011,0.036,-2.445,-0.851,-2.076,0.086

Sum of the work: 2.866 eV. Energy above the relaxed shape: 2.906 eV

# O=C=C/C=C/c1ccc([N+](=O)[O-])cc1

atom,x (Å),y (Å),z (Å),dx (Å),dy (Å),dz (Å),Fx (eV/Å),Fy (eV/Å),Fz (eV/Å),work (eV)
O1,3.103,2.982,-4.071,-0.007,0.068,0.027,-2.093,-0.690,1.938,-0.010
C2,2.264,2.844,-3.233,-0.059,-0.029,0.015,3.878,1.206,-3.784,0.160
C3,1.401,2.836,-2.284,-0.026,0.011,-0.007,-1.165,-2.545,1.309,0.003
C4,1.046,1.543,-1.649,-0.050,-0.047,-0.053,-0.596,1.711,2.044,0.079
C5,0.226,1.501,-0.546,0.041,-0.013,0.064,1.435,-1.828,-2.732,0.046
C6,-0.191,0.270,0.131,-0.004,-0.036,0.010,0.159,1.369,0.174,0.024
C7,0.462,-0.977,-0.024,-0.025,-0.062,-0.001,1.098,1.648,-1.552,0.064
C8,0.024,-2.014,0.704,-0.073,0.021,0.015,1.610,-3.808,0.243,0.097
C9,-1.057,-1.856,1.630,-0.077,0.078,0.071,6.004,-6.258,-3.238,0.590
N10,-1.327,-3.155,2.285,0.070,-0.038,-0.030,-8.091,7.977,3.978,0.494
O11,-2.382,-2.953,3.067,-0.032,0.046,-0.006,2.390,-1.353,-1.525,0.065
O12,-0.762,-4.123,2.182,0.005,0.027,0.038,3.738,-5.520,-1.091,0.086
C13,-1.622,-0.720,1.759,0.048,0.026,0.024,-2.534,4.260,0.448,0.000
C14,-1.242,0.416,1.023,0.022,0.050,0.010,2.166,-4.561,-0.320,0.092
H15,0.963,3.760,-2.051,0.006,-0.002,-0.036,-0.650,0.964,0.455,0.011
H16,1.624,0.691,-1.880,0.002,-0.010,0.039,0.437,-0.777,-0.712,0.010
H17,-0.259,2.395,-0.368,0.081,-0.024,-0.046,-1.130,1.528,0.930,0.085
H18,1.327,-1.012,-0.757,-0.007,-0.017,-0.068,-1.200,-0.335,1.159,0.032
H19,0.621,-3.090,0.586,0.010,-0.112,0.000,-1.939,2.965,0.498,0.176
H20,-2.429,-0.733,2.402,0.071,-0.028,-0.020,-1.627,0.618,1.323,0.080
H21,-1.740,1.270,1.107,0.054,-0.031,-0.031,-1.890,3.430,0.457,0.111

Sum of the work: 2.297 eV. Energy above the relaxed shape: 2.286 eV

# CC#C/C(CS)=N/C

atom,x (Å),y (Å),z (Å),dx (Å),dy (Å),dz (Å),Fx (eV/Å),Fy (eV/Å),Fz (eV/Å),work (eV)
C1,-3.389,0.816,-0.852,-0.012,-0.018,0.006,-0.215,1.280,0.308,0.009
C2,-2.049,0.536,-0.409,-0.025,-0.002,-0.007,-2.682,0.362,-1.045,-0.037
C3,-0.960,0.343,-0.011,-0.054,0.020,-0.012,4.945,-1.050,1.455,0.153
C4,0.428,-0.013,0.398,0.001,0.004,-0.025,-0.983,1.905,1.328,0.013
C5,0.933,-1.312,-0.113,-0.013,0.013,0.011,0.193,-0.623,-0.781,0.010
S6,1.751,-1.119,-1.752,0.005,-0.029,-0.011,-0.671,0.331,-0.014,0.006
N7,1.054,0.815,1.204,-0.011,0.019,0.029,-1.305,-1.490,-1.546,0.029
C8,2.385,0.437,1.587,-0.044,-0.011,0.043,2.504,3.124,-3.027,0.137
H9,-3.517,0.632,-1.896,-0.037,0.011,0.025,0.027,-0.175,-0.738,0.011
H10,-4.103,0.214,-0.324,-0.001,-0.014,-0.006,-0.383,-0.168,0.330,0.000
H11,-3.597,1.893,-0.682,0.019,0.011,0.011,-0.096,-0.672,-0.033,0.005
H12,1.706,-1.744,0.500,-0.011,-0.001,-0.018,0.266,0.039,0.371,0.005
H13,0.155,-2.071,-0.217,0.017,-0.027,0.002,-0.072,0.340,0.058,0.005
H14,0.668,-0.537,-2.334,-0.011,0.005,0.004,0.471,-0.236,0.146,0.003
H15,2.461,-0.385,2.172,0.010,0.046,-0.022,-0.105,-2.640,1.924,0.082
H16,3.099,0.237,0.656,0.054,-0.006,-0.011,-1.488,0.405,1.633,0.050
H17,2.852,1.297,2.125,-0.012,0.018,0.036,-0.405,-0.733,-0.369,0.011

Sum of the work: 0.493 eV. Energy above the relaxed shape: 0.496 eV

# C=COCC(=C)S

atom,x (Å),y (Å),z (Å),dx (Å),dy (Å),dz (Å),Fx (eV/Å),Fy (eV/Å),Fz (eV/Å),work (eV)
C1,-0.823,2.044,1.375,0.041,-0.020,-0.007,-2.797,7.474,-0.550,0.130
C2,-0.361,0.942,1.752,0.042,0.057,-0.047,0.571,-4.959,5.323,0.254
O3,-0.035,-0.126,1.053,-0.076,0.020,0.014,1.061,-1.215,-1.290,0.061
C4,-0.018,0.074,-0.339,-0.033,0.002,0.026,0.880,0.804,-1.446,0.033
C5,0.560,-1.138,-1.027,-0.008,0.003,0.018,-0.001,0.599,0.933,-0.009
C6,-0.002,-1.743,-2.046,0.087,0.017,-0.020,-3.377,-0.425,-1.613,0.134
S7,2.144,-1.614,-0.582,-0.057,0.023,0.020,1.533,-1.052,-2.120,0.077
H8,-1.178,2.807,2.201,0.003,0.030,0.076,0.909,-1.709,-1.814,0.093
H9,-0.933,2.431,0.341,0.004,0.087,-0.003,0.174,-0.601,0.836,0.027
H10,-0.378,0.599,2.878,-0.034,-0.029,0.032,0.210,1.110,-2.219,0.055
H11,-1.056,0.227,-0.703,-0.045,-0.019,-0.008,0.616,0.247,0.103,0.017
H12,0.703,0.956,-0.617,0.080,0.006,-0.014,-1.548,-1.225,0.586,0.070
H13,-1.038,-1.380,-2.356,0.019,0.022,-0.012,1.511,-0.392,0.325,-0.008
H14,0.281,-2.671,-2.557,-0.047,-0.054,-0.023,0.485,0.652,0.420,0.034
H15,2.121,-1.317,0.639,0.013,-0.052,-0.040,-0.228,0.695,2.529,0.070

Sum of the work: 1.038 eV. Energy above the relaxed shape: 1.049 eV